Deprotonation enthalpies (computed, isolated molecules, 298.15 K, ±3 kJ/mol)

CS(=O)(=O)C1COC(=O)C1c1ccc(C#N)cc1:

| ion formed | atom | deprotonation enthalpy (kJ/mol) |
| --- | --- | --- |
| CS(=O)(=O)C1COC(=O)[C-]1c1ccc(C#N)cc1 | C | 1339.8 |
| CS(=O)(=O)[C-]1COC(=O)C1c1ccc(C#N)cc1 | C | 1430.4 |
| [CH2-]S(=O)(=O)C1COC(=O)C1c1ccc(C#N)cc1 | C | 1443.5 |

c1nnc2c(n1)CC(CCCc1cscn1)CCN2:

| ion formed | atom | deprotonation enthalpy (kJ/mol) |
| --- | --- | --- |
| c1nnc2c(n1)CC(CCCc1cscn1)CC[N-]2 | N | 1485.7 |

CC(=O)SCC1CC1:

| ion formed | atom | deprotonation enthalpy (kJ/mol) |
| --- | --- | --- |
| [CH2-]C(=O)SCC1CC1 | C | 1508.5 |

N=C(CB(O)O)OCc1ccc([N+](=O)[O-])cc1:

| ion formed | atom | deprotonation enthalpy (kJ/mol) |
| --- | --- | --- |
| N=C(CB([O-])O)OCc1ccc([N+](=O)[O-])cc1 | O | 1462.8 |

CSc1nc(OC(C)=O)cs1:

| ion formed | atom | deprotonation enthalpy (kJ/mol) |
| --- | --- | --- |
| [CH2-]C(=O)Oc1csc(SC)n1 | C | 1502.6 |

CC(=O)Oc1cnc([N+](=O)[O-])cn1:

| ion formed | atom | deprotonation enthalpy (kJ/mol) |
| --- | --- | --- |
| [CH2-]C(=O)Oc1cnc([N+](=O)[O-])cn1 | C | 1434.4 |